# Reaction enthalpies from bond strengths, calculated (isolated molecules, 298.15 K, bond dissociation enthalpies in kJ/mol, from a machine-learned potential, ±2 kJ/mol)

COc1cc(C#N)on1 + C (methane) → CC#N (acetonitrile) + COc1ccon1; broken C-C in COc1cc(C#N)on1 560.3, C-H in C (methane) 438.0; formed C-C in CC#N (acetonitrile) 511.7, C-H in COc1ccon1 494.9; ΔH 998.3 - 1006.6 = -8.3 kJ/mol

COc1cc(C(=O)O)no1 + C (methane) → COC(=O)c1cc(OC)on1 + [H][H] (hydrogen); broken O-H in COc1cc(C(=O)O)no1 468.2, C-H in C (methane) 438.0; formed O-C in COC(=O)c1cc(OC)on1 375.1, H-H in [H][H] (hydrogen) 435.4; ΔH 906.2 - 810.5 = 95.7 kJ/mol

COc1cc(C(C)C)no1 + [H][H] (hydrogen) → CCC (propane) + COc1ccno1; broken C-C in COc1cc(C(C)C)no1 447.2, H-H in [H][H] (hydrogen) 435.4; formed C-H in CCC (propane) 411.8, C-H in COc1ccno1 485.0; ΔH 882.6 - 896.8 = -14.2 kJ/mol